# Computed geometry and vibrations (gas phase, Å, at the energy minimum)

## CNC1(NC)CC[C@@H]2C[C@H](C(C)=O)[C@@]21C(=O)Cc1coc(SC)c1, C18H26N2O3S

50
CNC1(NC)CC[C@@H]2C[C@H](C(C)=O)[C@@]21C(=O)Cc1coc(SC)c1 C18H26N2O3S
C -1.949 0.705 -0.185
N -0.797 1.458 -0.657
C 0.175 0.790 -1.509
N -0.474 0.081 -2.603
C -1.194 0.938 -3.545
C 1.135 1.861 -2.042
C 2.304 1.105 -2.655
C 2.491 -0.080 -1.705
C 2.272 -1.507 -2.250
C 1.211 -1.745 -1.156
C -0.043 -2.522 -1.461
C 0.014 -3.499 -2.602
O -1.046 -2.390 -0.785
C 1.207 -0.216 -0.831
C 1.372 0.151 0.621
O 2.087 1.078 0.950
C 0.620 -0.659 1.662
C -0.075 0.186 2.684
C 0.320 1.365 3.237
O -0.606 1.820 4.123
C -1.615 0.898 4.152
S -2.995 1.218 5.150
C -2.249 1.008 6.785
C -1.337 -0.118 3.292
H -2.663 0.564 -0.998
H -1.716 -0.280 0.226
H -2.445 1.292 0.585
H -0.341 1.950 0.098
H -1.140 -0.560 -2.193
H -1.851 0.310 -4.142
H -1.792 1.710 -3.052
H -0.494 1.422 -4.224
H 0.629 2.549 -2.716
H 1.482 2.436 -1.181
H 2.048 0.751 -3.654
H 3.196 1.723 -2.735
H 3.387 0.014 -1.094
H 1.833 -1.483 -3.244
H 3.130 -2.177 -2.241
H 1.669 -2.271 -0.310
H 0.940 -4.073 -2.573
H -0.847 -4.159 -2.564
H 0.009 -2.942 -3.539
H 1.365 -1.300 2.146
H -0.097 -1.319 1.176
H 1.195 1.971 3.106
H -1.900 -0.013 6.914
H -3.031 1.222 7.511
H -1.432 1.711 6.919
H -1.960 -0.976 3.109

Vibrational wavenumbers, cm⁻¹: 19, 22, 30, 42, 43, 77, 89, 106, 111, 125, 138, 141, 149, 157, 162, 167, 194, 202, 209, 221, 244, 258, 272, 298, 334, 338, 358, 366, 383, 399, 416, 430, 472, 482, 496, 546, 574, 582, 616, 631, 639, 660, 662, 681, 722, 750, 793, 799, 815, 831, 832, 844, 869, 910, 932, 938, 950, 977, 984, 985, 992, 995, 1004, 1009, 1031, 1036, 1071, 1074, 1096, 1099, 1111, 1114, 1124, 1138, 1149, 1152, 1170, 1178, 1185, 1194, 1206, 1217, 1222, 1244, 1248, 1260, 1263, 1270, 1280, 1302, 1333, 1334, 1343, 1352, 1360, 1369, 1393, 1430, 1450, 1464, 1470, 1474, 1479, 1480, 1484, 1485, 1490, 1492, 1497, 1502, 1508, 1512, 1526, 1533, 1540, 1633, 1743, 1748, 3008, 3017, 3017, 3025, 3044, 3053, 3054, 3061, 3072, 3080, 3088, 3094, 3106, 3110, 3116, 3122, 3126, 3130, 3136, 3151, 3156, 3163, 3256, 3299, 3536, 3554
Zero-point energy: 1106.0 kJ/mol
Entropy at 298.15 K (vibrations below 60 cm^-1 counted as 60): 702.4 J/(mol K)
Rotational constants (GHz): 0.432, 0.122, 0.119

## CN[C@@]1(NC=O)NCC[C@@H]2[C@@H]1[C@H]1CCCC[C@]12CN, C14H26N4O

45
CN[C@@]1(NC=O)NCC[C@@H]2[C@@H]1[C@H]1CCCC[C@]12CN C14H26N4O
C 0.904 -1.564 3.039
N 1.936 -1.385 2.027
C 1.668 -0.307 1.090
N 1.541 1.009 1.708
C 2.580 1.704 2.248
O 2.438 2.673 2.968
N 2.839 -0.274 0.213
C 2.722 0.521 -1.018
C 1.512 0.190 -1.909
C 0.314 0.279 -0.995
C 0.457 -0.637 0.218
C -1.094 -0.595 0.370
C -1.682 0.511 1.244
C -2.990 1.047 0.676
C -2.698 1.704 -0.667
C -2.221 0.669 -1.679
C -1.127 -0.274 -1.174
C -1.180 -1.563 -1.988
N -0.984 -1.293 -3.413
H 0.690 -0.657 3.617
H 1.222 -2.341 3.730
H -0.018 -1.896 2.565
H 2.825 -1.189 2.472
H 0.637 1.282 2.056
H 3.560 1.319 1.945
H 3.052 -1.238 -0.012
H 3.654 0.388 -1.565
H 2.668 1.573 -0.729
H 1.604 -0.816 -2.324
H 1.466 0.887 -2.747
H 0.226 1.312 -0.639
H 0.701 -1.638 -0.142
H -1.556 -1.550 0.635
H -1.007 1.368 1.286
H -1.804 0.146 2.266
H -3.430 1.766 1.368
H -3.713 0.236 0.547
H -1.939 2.478 -0.521
H -3.584 2.206 -1.059
H -1.876 1.160 -2.592
H -3.090 0.060 -1.956
H -2.137 -2.056 -1.767
H -0.393 -2.250 -1.677
H -1.783 -0.805 -3.793
H -0.911 -2.163 -3.924

Vibrational wavenumbers, cm⁻¹: 42, 62, 87, 104, 118, 125, 128, 142, 154, 193, 196, 235, 247, 251, 277, 288, 316, 321, 360, 382, 395, 415, 428, 460, 471, 494, 519, 540, 603, 619, 630, 656, 687, 744, 781, 795, 819, 842, 857, 868, 892, 902, 915, 930, 946, 966, 986, 992, 1021, 1035, 1048, 1058, 1065, 1074, 1090, 1100, 1108, 1118, 1135, 1146, 1164, 1168, 1172, 1181, 1201, 1211, 1225, 1247, 1251, 1264, 1275, 1281, 1296, 1300, 1306, 1321, 1342, 1347, 1348, 1367, 1373, 1384, 1385, 1389, 1403, 1414, 1423, 1436, 1449, 1457, 1481, 1486, 1488, 1494, 1495, 1499, 1503, 1510, 1513, 1516, 1529, 1661, 1754, 2961, 2992, 2993, 3014, 3019, 3026, 3030, 3036, 3039, 3042, 3046, 3056, 3058, 3078, 3081, 3084, 3086, 3089, 3091, 3100, 3134, 3504, 3509, 3528, 3591, 3626
Zero-point energy: 1066.5 kJ/mol
Entropy at 298.15 K (vibrations below 60 cm^-1 counted as 60): 569.6 J/(mol K)
Rotational constants (GHz): 0.537, 0.299, 0.258

## CN[C@@]1(NCC2CSC2)COC[C@@H]1[P@@](C)C[Si](C)(C)C, C14H31N2OPSSi

51
CN[C@@]1(NCC2CSC2)COC[C@@H]1[P@@](C)C[Si](C)(C)C C14H31N2OPSSi
C -0.880 3.046 0.256
N -1.700 2.478 -0.801
C -1.307 1.155 -1.266
N -1.421 0.235 -0.147
C -2.776 0.054 0.362
C -2.762 -0.877 1.558
C -2.412 -2.334 1.185
S -4.176 -2.827 1.253
C -4.190 -1.178 2.052
C -2.191 0.822 -2.480
O -1.525 1.392 -3.589
C -0.173 0.993 -3.415
C 0.125 1.120 -1.912
P 1.235 -0.244 -1.338
C 2.676 0.107 -2.423
C 1.860 0.439 0.249
Si 2.669 -0.842 1.358
C 3.996 -1.789 0.443
C 1.338 -2.022 1.930
C 3.426 0.029 2.828
H -0.981 2.439 1.153
H -1.242 4.048 0.476
H 0.189 3.112 0.017
H -1.729 3.097 -1.602
H -1.044 -0.662 -0.432
H -3.469 -0.351 -0.391
H -3.157 1.030 0.662
H -2.105 -0.460 2.322
H -1.956 -2.484 0.207
H -1.824 -2.850 1.939
H -4.961 -0.512 1.670
H -4.275 -1.260 3.133
H -3.187 1.251 -2.411
H -2.260 -0.269 -2.594
H -0.062 -0.050 -3.745
H 0.452 1.627 -4.038
H 0.621 2.073 -1.712
H 2.444 -0.148 -3.456
H 3.518 -0.508 -2.108
H 2.968 1.158 -2.369
H 0.980 0.800 0.790
H 2.513 1.298 0.063
H 3.581 -2.328 -0.411
H 4.782 -1.125 0.077
H 4.464 -2.523 1.101
H 0.551 -1.488 2.466
H 0.879 -2.529 1.080
H 1.744 -2.784 2.598
H 3.872 -0.685 3.522
H 2.675 0.601 3.375
H 4.209 0.722 2.515

Vibrational wavenumbers, cm⁻¹: 27, 32, 34, 43, 48, 64, 74, 79, 97, 127, 136, 154, 164, 168, 169, 179, 180, 199, 207, 212, 213, 221, 222, 231, 242, 273, 280, 294, 335, 345, 392, 398, 418, 477, 531, 582, 595, 618, 639, 672, 677, 684, 703, 706, 708, 712, 728, 768, 779, 786, 791, 796, 824, 857, 858, 862, 867, 878, 879, 901, 909, 918, 948, 974, 985, 1000, 1015, 1034, 1052, 1066, 1078, 1082, 1106, 1112, 1118, 1140, 1156, 1172, 1177, 1199, 1212, 1212, 1242, 1250, 1263, 1275, 1284, 1286, 1291, 1293, 1297, 1322, 1337, 1342, 1362, 1394, 1404, 1407, 1452, 1456, 1460, 1461, 1468, 1470, 1473, 1475, 1478, 1480, 1484, 1499, 1501, 1502, 1518, 1518, 1520, 1538, 2960, 2969, 2978, 2980, 3008, 3021, 3022, 3022, 3024, 3045, 3059, 3064, 3069, 3076, 3086, 3092, 3104, 3105, 3106, 3108, 3109, 3109, 3111, 3120, 3122, 3127, 3130, 3130, 3132, 3486, 3532
Zero-point energy: 1158.0 kJ/mol
Entropy at 298.15 K (vibrations below 60 cm^-1 counted as 60): 723.2 J/(mol K)
Rotational constants (GHz): 0.265, 0.196, 0.139

## CN[C@@]1(NCC2CSC2)COC[C@H]1[P@](C)C[Si](C)(C)C, C14H31N2OPSSi

51
CN[C@@]1(NCC2CSC2)COC[C@H]1[P@](C)C[Si](C)(C)C C14H31N2OPSSi
C -1.284 0.967 2.221
N -1.959 0.818 0.937
C -1.545 -0.335 0.169
N -1.831 -1.527 0.967
C -3.222 -1.741 1.342
C -3.318 -2.965 2.225
C -2.604 -2.885 3.584
S -3.971 -3.807 4.391
C -4.710 -3.274 2.799
C -2.236 -0.333 -1.199
O -1.432 -1.125 -2.064
C -0.163 -1.379 -1.457
C -0.058 -0.432 -0.269
P 0.750 1.215 -0.610
C 0.350 1.528 -2.379
C 2.486 0.633 -0.768
Si 3.753 1.897 -1.366
C 3.285 3.616 -0.809
C 5.407 1.437 -0.628
C 3.893 1.832 -3.229
H -1.615 1.897 2.678
H -1.556 0.142 2.873
H -0.192 0.994 2.139
H -1.814 1.652 0.384
H -1.482 -2.345 0.483
H -3.896 -1.864 0.484
H -3.563 -0.862 1.891
H -2.956 -3.845 1.688
H -2.543 -1.866 3.962
H -1.633 -3.365 3.656
H -5.316 -2.378 2.933
H -5.289 -4.041 2.292
H -3.237 -0.757 -1.159
H -2.313 0.688 -1.587
H 0.614 -1.231 -2.208
H -0.115 -2.427 -1.143
H 0.531 -0.870 0.539
H 0.896 2.420 -2.687
H -0.711 1.737 -2.500
H 0.623 0.706 -3.042
H 2.794 0.318 0.234
H 2.544 -0.252 -1.412
H 4.044 4.335 -1.121
H 3.200 3.666 0.277
H 2.329 3.937 -1.225
H 5.686 0.415 -0.891
H 5.384 1.507 0.460
H 6.195 2.100 -0.989
H 2.954 2.072 -3.729
H 4.199 0.837 -3.558
H 4.646 2.540 -3.578

Vibrational wavenumbers, cm⁻¹: 20, 24, 31, 38, 47, 62, 78, 91, 101, 108, 126, 141, 143, 147, 159, 165, 170, 174, 182, 204, 215, 218, 235, 249, 254, 265, 275, 294, 318, 368, 385, 413, 433, 450, 521, 572, 602, 629, 650, 667, 676, 678, 702, 706, 707, 721, 734, 737, 749, 769, 786, 790, 811, 848, 855, 857, 863, 877, 892, 897, 905, 924, 931, 945, 987, 998, 1027, 1035, 1047, 1069, 1079, 1096, 1111, 1113, 1126, 1138, 1147, 1164, 1188, 1194, 1201, 1214, 1234, 1238, 1246, 1270, 1275, 1289, 1292, 1298, 1305, 1318, 1329, 1356, 1360, 1396, 1402, 1415, 1452, 1456, 1456, 1460, 1464, 1467, 1471, 1475, 1477, 1477, 1482, 1496, 1501, 1513, 1520, 1531, 1536, 1550, 2964, 2995, 2996, 2997, 3014, 3025, 3027, 3028, 3036, 3041, 3056, 3061, 3067, 3068, 3069, 3085, 3096, 3105, 3107, 3108, 3109, 3110, 3112, 3117, 3122, 3134, 3134, 3141, 3144, 3533, 3533
Zero-point energy: 1157.1 kJ/mol
Entropy at 298.15 K (vibrations below 60 cm^-1 counted as 60): 731.1 J/(mol K)
Rotational constants (GHz): 0.589, 0.096, 0.092

## CN[C@@]1(NN)C[C@@H](C(C)=O)[C@@H](C#N)C[C@@H]1C(N)=O, C11H19N5O2

37
CN[C@@]1(NN)C[C@@H](C(C)=O)[C@@H](C#N)C[C@@H]1C(N)=O C11H19N5O2
C 2.338 -1.922 1.228
N 2.066 -0.936 0.188
C 0.659 -0.651 -0.068
N -0.181 -1.807 -0.416
N 0.331 -2.729 -1.365
C 0.041 -0.047 1.196
C -1.385 0.443 0.988
C -1.990 0.950 2.292
C -3.289 1.710 2.209
O -1.454 0.725 3.354
C -1.461 1.468 -0.158
C -0.784 2.716 0.221
N -0.232 3.686 0.524
C -0.836 0.885 -1.429
C 0.595 0.428 -1.183
C 1.213 -0.000 -2.506
N 2.564 0.152 -2.593
O 0.558 -0.461 -3.424
H 1.767 -2.852 1.121
H 3.396 -2.170 1.197
H 2.127 -1.504 2.209
H 2.520 -1.216 -0.672
H -0.380 -2.333 0.424
H 0.147 -2.361 -2.287
H 1.338 -2.837 -1.268
H 0.672 0.778 1.532
H 0.040 -0.783 1.999
H -2.013 -0.396 0.670
H -3.988 1.223 1.530
H -3.721 1.789 3.201
H -3.098 2.714 1.827
H -2.503 1.720 -0.361
H -0.855 1.627 -2.226
H -1.432 0.034 -1.753
H 1.184 1.266 -0.801
H 2.988 -0.004 -3.491
H 3.060 0.694 -1.911

Vibrational wavenumbers, cm⁻¹: 45, 56, 69, 79, 93, 108, 122, 147, 168, 172, 180, 191, 224, 251, 254, 290, 307, 332, 345, 363, 370, 395, 406, 410, 473, 487, 505, 549, 564, 599, 620, 634, 676, 683, 707, 746, 789, 803, 831, 860, 906, 930, 964, 972, 996, 1002, 1014, 1027, 1071, 1084, 1103, 1128, 1134, 1154, 1158, 1171, 1189, 1207, 1232, 1244, 1259, 1280, 1297, 1314, 1330, 1331, 1346, 1368, 1384, 1393, 1403, 1435, 1463, 1476, 1480, 1489, 1490, 1497, 1512, 1528, 1539, 1627, 1695, 1754, 1771, 2285, 2989, 3031, 3041, 3043, 3061, 3070, 3078, 3093, 3112, 3112, 3132, 3135, 3164, 3433, 3525, 3532, 3576, 3588, 3725
Zero-point energy: 824.1 kJ/mol
Entropy at 298.15 K (vibrations below 60 cm^-1 counted as 60): 579.7 J/(mol K)
Rotational constants (GHz): 0.637, 0.322, 0.273

## CN[C@@]1(NN)C[C@@H](C(C)=O)[C@H](C#N)C[C@H]1C(N)=O, C11H19N5O2

37
CN[C@@]1(NN)C[C@@H](C(C)=O)[C@H](C#N)C[C@H]1C(N)=O C11H19N5O2
C -2.570 1.630 1.572
N -2.028 1.145 0.311
C -1.026 0.084 0.395
N -1.605 -1.136 0.958
N -2.829 -1.548 0.356
C -0.573 -0.190 -1.038
C 0.534 -1.241 -1.129
C 0.831 -1.465 -2.605
C 1.860 -0.591 -3.272
O 0.200 -2.297 -3.219
C 1.734 -0.790 -0.287
C 2.832 -1.756 -0.366
N 3.695 -2.525 -0.424
C 1.306 -0.616 1.174
C 0.174 0.413 1.317
C 0.726 1.807 1.071
N 1.050 2.504 2.188
O 0.904 2.267 -0.045
H -1.826 2.037 2.266
H -3.291 2.417 1.358
H -3.108 0.827 2.075
H -1.659 1.911 -0.237
H -1.808 -0.985 1.937
H -3.277 -0.739 -0.067
H -2.606 -2.204 -0.380
H -1.437 -0.527 -1.609
H -0.228 0.748 -1.473
H 0.159 -2.187 -0.735
H 2.858 -0.878 -2.936
H 1.795 -0.718 -4.348
H 1.713 0.456 -3.006
H 2.104 0.165 -0.667
H 2.164 -0.314 1.777
H 0.954 -1.576 1.552
H -0.178 0.366 2.351
H 0.950 2.113 3.104
H 1.506 3.392 2.080

Vibrational wavenumbers, cm⁻¹: 30, 50, 53, 73, 102, 106, 115, 125, 147, 176, 179, 195, 234, 236, 247, 279, 282, 286, 325, 353, 360, 378, 383, 423, 465, 498, 515, 550, 557, 581, 599, 613, 626, 679, 775, 782, 791, 800, 828, 857, 894, 955, 978, 984, 1001, 1006, 1019, 1040, 1069, 1087, 1112, 1115, 1128, 1155, 1166, 1174, 1186, 1221, 1250, 1256, 1264, 1272, 1297, 1312, 1331, 1340, 1349, 1386, 1390, 1400, 1402, 1438, 1461, 1476, 1485, 1489, 1490, 1494, 1510, 1520, 1531, 1629, 1683, 1747, 1769, 2288, 2989, 3031, 3039, 3054, 3060, 3068, 3079, 3080, 3109, 3112, 3120, 3126, 3164, 3440, 3513, 3544, 3562, 3603, 3745
Zero-point energy: 823.3 kJ/mol
Entropy at 298.15 K (vibrations below 60 cm^-1 counted as 60): 587.0 J/(mol K)
Rotational constants (GHz): 0.563, 0.348, 0.281